A relaxed molecule, calculated positions (Å). Atoms in the order of the SMILES, hydrogens last

CC(=O)O[C@@H]1COC(=O)[C@@H]1C(N)=O

Bonds of each atom but hydrogen, with their lengths:
C1: C2 1.50, H14 1.08, H15 1.08, H16 1.09
C2: C1 1.50, O3 1.20, O4 1.36
O3: C2 1.20
O4: C2 1.36, C5 1.42
C5: O4 1.42, C6 1.51, C10 1.51, H17 1.09
C6: C5 1.51, O7 1.44, H18 1.08, H19 1.09
O7: C6 1.44, C8 1.34
C8: O7 1.34, O9 1.20, C10 1.53
O9: C8 1.20
C10: C5 1.51, C8 1.53, C11 1.52, H20 1.10
C11: C10 1.52, N12 1.35, O13 1.22
N12: C11 1.35, H21 1.01, H22 1.00
O13: C11 1.22

22
CC(=O)O[C@@H]1COC(=O)[C@@H]1C(N)=O
C 1.35 -2.28 1.80
C 0.63 -2.05 0.51
O 0.32 -2.88 -0.30
O 0.35 -0.73 0.34
C -0.41 -0.42 -0.82
C 0.49 -0.30 -2.03
O 1.06 1.02 -1.95
C 0.33 1.80 -1.14
O 0.62 2.94 -0.91
C -0.88 1.01 -0.65
C -1.46 1.32 0.72
N -1.12 2.51 1.25
O -2.22 0.52 1.24
H 2.29 -1.74 1.79
H 1.53 -3.34 1.93
H 0.75 -1.89 2.62
H -1.21 -1.15 -0.94
H 1.30 -1.02 -2.03
H -0.07 -0.39 -2.96
H -1.68 1.20 -1.38
H -0.48 3.12 0.76
H -1.51 2.76 2.14